Conformers (calculated, gas phase, atoms numbered as in the SMILES, hydrogens last, machine-learned potential, ±0.4 kJ/mol)

**CS[C@H]1CN(C(C)=O)CCO1**

conformer	shape	ΔE (kJ/mol)
1	C1-S2-C3-C4 177°; C4-N5-C6-C7 -10°	0.00
2	C1-S2-C3-C4 175°; C4-N5-C6-C7 -180°	3.66
3	C1-S2-C3-C4 173°; C4-N5-C6-C7 175°	7.13
4	C1-S2-C3-C4 -67°; C4-N5-C6-C7 -5°	7.92
5	C1-S2-C3-C4 -64°; C4-N5-C6-C7 176°	9.95

**CS[C@H]1CN(C(F)(F)F)CCO1**

conformer	shape	ΔE (kJ/mol)
1	C1-S2-C3-C4 173°; C4-N5-C6-F7 -176°; S2 on C3 equatorial; C6 on N5 equatorial	0.00
2	C1-S2-C3-C4 -66°; C4-N5-C6-F7 -176°; S2 on C3 equatorial; C6 on N5 equatorial	1.96
3	C1-S2-C3-C4 80°; C4-N5-C6-F7 -177°; S2 on C3 equatorial; C6 on N5 equatorial	8.96
4	C1-S2-C3-C4 173°; C4-N5-C6-F7 -68°	18.33
5	C1-S2-C3-C4 172°; C4-N5-C6-F7 50°	23.37

**CS[C@H]1CN(CN)CCO1**

conformer	shape	ΔE (kJ/mol)
1	C1-S2-C3-C4 167°; C4-N5-C6-N7 70°; N5-C6-N7-H19 -72°; S2 on C3 axial; C6 on N5 equatorial	0.00
2	C1-S2-C3-C4 169°; C4-N5-C6-N7 66°; N5-C6-N7-H19 69°; S2 on C3 axial; C6 on N5 equatorial	1.98
3	C1-S2-C3-C4 174°; C4-N5-C6-N7 -169°; N5-C6-N7-H19 -71°; S2 on C3 equatorial; C6 on N5 equatorial	2.91
4	C1-S2-C3-C4 -66°; C4-N5-C6-N7 -69°; N5-C6-N7-H19 71°; S2 on C3 equatorial; C6 on N5 equatorial	5.11
5	C1-S2-C3-C4 -66°; C4-N5-C6-N7 -170°; N5-C6-N7-H19 -70°; S2 on C3 equatorial; C6 on N5 equatorial	5.27